## Calculated conformers (isolated molecules, atoms numbered as in the SMILES, hydrogens last, machine-learned potential, ±0.1 kcal/mol)

### CO[C@H](O)/C=C\C(=O)NC(C)=O

{"conformer": "1", "shape": "C1-O2-C3-O4 -63°; O2-C3-O4-H17 -65°; O2-C3-C5-C6 62°; C5-C6-C7-O8 32°; C6-C7-N9-C10 -180°; hydrogen bond O4-H···O8 1.81 Å", "delta_e_kcal_per_mol": 0.00}
{"conformer": "2", "shape": "C1-O2-C3-O4 -62°; O2-C3-O4-H17 -66°; O2-C3-C5-C6 57°; C5-C6-C7-O8 37°; C6-C7-N9-C10 9°; hydrogen bond O4-H···O8 1.85 Å", "delta_e_kcal_per_mol": 1.23}
{"conformer": "3", "shape": "C1-O2-C3-O4 64°; O2-C3-O4-H17 63°; O2-C3-C5-C6 -73°; C5-C6-C7-O8 -150°; C6-C7-N9-C10 -178°; hydrogen bond N9-H···O2 1.94 Å", "delta_e_kcal_per_mol": 1.26}
{"conformer": "4", "shape": "C1-O2-C3-O4 -65°; O2-C3-O4-H17 -69°; O2-C3-C5-C6 15°; C5-C6-C7-O8 -109°; C6-C7-N9-C10 -12°; hydrogen bond O4-H···O12 1.93 Å", "delta_e_kcal_per_mol": 2.35}
{"conformer": "5", "shape": "C1-O2-C3-O4 -164°; O2-C3-O4-H17 56°; O2-C3-C5-C6 -108°; C5-C6-C7-O8 17°; C6-C7-N9-C10 180°", "delta_e_kcal_per_mol": 2.55}

### CO[C@H](O)/C=C/C(=O)P(C)C

{"conformer": "1", "shape": "C1-O2-C3-O4 -66°; O2-C3-O4-H16 -64°; O2-C3-C5-C6 140°; C5-C6-C7-O8 -163°; C6-C7-P9-C10 172°", "delta_e_kcal_per_mol": 0.00}
{"conformer": "2", "shape": "C1-O2-C3-O4 -66°; O2-C3-O4-H16 -65°; O2-C3-C5-C6 -128°; C5-C6-C7-O8 165°; C6-C7-P9-C10 -173°", "delta_e_kcal_per_mol": 0.62}
{"conformer": "3", "shape": "C1-O2-C3-O4 -66°; O2-C3-O4-H16 -62°; O2-C3-C5-C6 140°; C5-C6-C7-O8 -12°; C6-C7-P9-C10 -161°", "delta_e_kcal_per_mol": 0.66}
{"conformer": "4", "shape": "C1-O2-C3-O4 -67°; O2-C3-O4-H16 -66°; O2-C3-C5-C6 -1°; C5-C6-C7-O8 -177°; C6-C7-P9-C10 -133°", "delta_e_kcal_per_mol": 1.67}
{"conformer": "5", "shape": "C1-O2-C3-O4 -166°; O2-C3-O4-H16 48°; O2-C3-C5-C6 -115°; C5-C6-C7-O8 -165°; C6-C7-P9-C10 170°", "delta_e_kcal_per_mol": 1.78}

### CO[C@H](O)/C=C/C(=O)S(C)(=O)=O

{"conformer": "1", "shape": "C1-O2-C3-O4 -67°; O2-C3-O4-H17 -67°; O2-C3-C5-C6 -1°; C5-C6-C7-O8 -180°; C6-C7-S9-C10 179°", "delta_e_kcal_per_mol": 0.00}
{"conformer": "2", "shape": "C1-O2-C3-O4 -68°; O2-C3-O4-H17 -64°; O2-C3-C5-C6 -1°; C5-C6-C7-O8 2°; C6-C7-S9-C10 -180°", "delta_e_kcal_per_mol": 0.47}
{"conformer": "3", "shape": "C1-O2-C3-O4 67°; O2-C3-O4-H17 62°; O2-C3-C5-C6 133°; C5-C6-C7-O8 -175°; C6-C7-S9-C10 179°", "delta_e_kcal_per_mol": 0.60}
{"conformer": "4", "shape": "C1-O2-C3-O4 -67°; O2-C3-O4-H17 -59°; O2-C3-C5-C6 142°; C5-C6-C7-O8 179°; C6-C7-S9-C10 -179°", "delta_e_kcal_per_mol": 0.61}
{"conformer": "5", "shape": "C1-O2-C3-O4 -66°; O2-C3-O4-H17 -61°; O2-C3-C5-C6 139°; C5-C6-C7-O8 -4°; C6-C7-S9-C10 -179°", "delta_e_kcal_per_mol": 0.65}